**Calculated dissociation curves (gas phase, molecules kept rigid in the shapes that they have in contact, zero with the same shapes far apart, from a machine-learned potential, ±0.004 eV)**

C=C(C)N(C)C and Clc1ccccc1, N···Cl:

{"distance_angstrom": 3.17, "energy_ev": -0.118}
{"distance_angstrom": 3.37, "energy_ev": -0.194}
{"distance_angstrom": 3.57, "energy_ev": -0.212}
{"distance_angstrom": 3.77, "energy_ev": -0.202}
{"distance_angstrom": 3.97, "energy_ev": -0.180}
{"distance_angstrom": 4.27, "energy_ev": -0.142}
{"distance_angstrom": 4.57, "energy_ev": -0.108}
{"distance_angstrom": 5.07, "energy_ev": -0.068}
{"distance_angstrom": 5.57, "energy_ev": -0.042}
{"distance_angstrom": 6.57, "energy_ev": -0.019}
{"distance_angstrom": 7.57, "energy_ev": -0.010}
{"distance_angstrom": 9.57, "energy_ev": -0.003}

C/C(Br)=N/O and Fc1ccccc1, H···C:

{"distance_angstrom": 2.04, "energy_ev": -0.092}
{"distance_angstrom": 2.24, "energy_ev": -0.170}
{"distance_angstrom": 2.44, "energy_ev": -0.188}
{"distance_angstrom": 2.64, "energy_ev": -0.178}
{"distance_angstrom": 2.84, "energy_ev": -0.157}
{"distance_angstrom": 3.14, "energy_ev": -0.122}
{"distance_angstrom": 3.44, "energy_ev": -0.092}
{"distance_angstrom": 3.94, "energy_ev": -0.057}
{"distance_angstrom": 4.44, "energy_ev": -0.036}
{"distance_angstrom": 5.44, "energy_ev": -0.014}
{"distance_angstrom": 6.44, "energy_ev": -0.007}
{"distance_angstrom": 8.44, "energy_ev": -0.002}

F[SiH2]OCCCl and c1ccncc1, C···N:

{"distance_angstrom": 2.95, "energy_ev": -0.123}
{"distance_angstrom": 3.15, "energy_ev": -0.209}
{"distance_angstrom": 3.35, "energy_ev": -0.229}
{"distance_angstrom": 3.55, "energy_ev": -0.218}
{"distance_angstrom": 3.75, "energy_ev": -0.194}
{"distance_angstrom": 4.05, "energy_ev": -0.154}
{"distance_angstrom": 4.35, "energy_ev": -0.119}
{"distance_angstrom": 4.85, "energy_ev": -0.078}
{"distance_angstrom": 5.35, "energy_ev": -0.053}
{"distance_angstrom": 6.35, "energy_ev": -0.026}
{"distance_angstrom": 7.35, "energy_ev": -0.015}
{"distance_angstrom": 9.35, "energy_ev": -0.006}

Cl/C=C/CCl and Cl, Cl···Cl:

{"distance_angstrom": 3.22, "energy_ev": -0.086}
{"distance_angstrom": 3.42, "energy_ev": -0.167}
{"distance_angstrom": 3.62, "energy_ev": -0.185}
{"distance_angstrom": 3.82, "energy_ev": -0.175}
{"distance_angstrom": 4.02, "energy_ev": -0.153}
{"distance_angstrom": 4.32, "energy_ev": -0.118}
{"distance_angstrom": 4.62, "energy_ev": -0.087}
{"distance_angstrom": 5.12, "energy_ev": -0.050}
{"distance_angstrom": 5.62, "energy_ev": -0.028}
{"distance_angstrom": 6.62, "energy_ev": -0.008}
{"distance_angstrom": 7.62, "energy_ev": -0.002}
{"distance_angstrom": 9.62, "energy_ev": 0.000}

O=C=NCCCl and c1ccncc1, C···N:

{"distance_angstrom": 2.63, "energy_ev": -0.219}
{"distance_angstrom": 2.83, "energy_ev": -0.323}
{"distance_angstrom": 3.03, "energy_ev": -0.347}
{"distance_angstrom": 3.23, "energy_ev": -0.333}
{"distance_angstrom": 3.43, "energy_ev": -0.304}
{"distance_angstrom": 3.73, "energy_ev": -0.252}
{"distance_angstrom": 4.03, "energy_ev": -0.202}
{"distance_angstrom": 4.53, "energy_ev": -0.135}
{"distance_angstrom": 5.03, "energy_ev": -0.088}
{"distance_angstrom": 6.03, "energy_ev": -0.037}
{"distance_angstrom": 7.03, "energy_ev": -0.017}
{"distance_angstrom": 9.03, "energy_ev": -0.005}

BrCBr and Br, Br···Br:

{"distance_angstrom": 3.56, "energy_ev": -0.059}
{"distance_angstrom": 3.76, "energy_ev": -0.117}
{"distance_angstrom": 3.96, "energy_ev": -0.130}
{"distance_angstrom": 4.16, "energy_ev": -0.122}
{"distance_angstrom": 4.36, "energy_ev": -0.106}
{"distance_angstrom": 4.66, "energy_ev": -0.079}
{"distance_angstrom": 4.96, "energy_ev": -0.057}
{"distance_angstrom": 5.46, "energy_ev": -0.033}
{"distance_angstrom": 5.96, "energy_ev": -0.019}
{"distance_angstrom": 6.96, "energy_ev": -0.007}
{"distance_angstrom": 7.96, "energy_ev": -0.003}
{"distance_angstrom": 9.96, "energy_ev": -0.001}